Conformers (calculated, isolated molecules, atoms numbered as in the SMILES, hydrogens last, machine-learned potential, ±0.1 kcal/mol)

**C#Cc1nc2c(n1[C@H](C)[C@]13CCNC[C@@H]1CCNC3)CCC2**

conformer	shape	ΔE (kcal/mol)
1	C6-N7-C8-C9 49°; N7-C8-C10-C11 -72°; C8 on C10 axial; C19 on C10 equatorial; C16 on C15 equatorial; C8 on C10 axial; C11 on C10 equatorial; C14 on C15 equatorial	0.00
2	C6-N7-C8-C9 48°; N7-C8-C10-C11 53°	0.26
3	C6-N7-C8-C9 49°; N7-C8-C10-C11 -62°	0.81
4	C6-N7-C8-C9 -129°; N7-C8-C10-C11 -67°; C8 on C10 axial; C19 on C10 equatorial; C16 on C15 equatorial; C8 on C10 axial; C11 on C10 equatorial; C14 on C15 equatorial	1.63
5	C6-N7-C8-C9 -131°; N7-C8-C10-C11 51°; C8 on C10 axial; C19 on C10 equatorial; C16 on C15 equatorial; C8 on C10 axial; C11 on C10 equatorial; C14 on C15 equatorial	1.81

**C#Cc1nc2c(n1[C@H](C)[C@@]13CCNC[C@H]1CCNC3)CCC2**

conformer	shape	ΔE (kcal/mol)
1	C6-N7-C8-C9 46°; N7-C8-C10-C11 170°; C8 on C10 axial; C19 on C10 equatorial; C16 on C15 equatorial; C8 on C10 axial; C11 on C10 equatorial; C14 on C15 equatorial	0.00
2	C6-N7-C8-C9 -126°; N7-C8-C10-C11 56°; C8 on C10 axial; C19 on C10 equatorial; C16 on C15 equatorial; C8 on C10 axial; C11 on C10 equatorial; C14 on C15 equatorial	0.29
3	C6-N7-C8-C9 -127°; N7-C8-C10-C11 174°; C8 on C10 axial; C19 on C10 equatorial; C16 on C15 equatorial; C8 on C10 axial; C11 on C10 equatorial; C14 on C15 equatorial	1.48
4	C6-N7-C8-C9 65°; N7-C8-C10-C11 91°	1.73
5	C6-N7-C8-C9 -118°; N7-C8-C10-C11 96°; C8 on C10 axial; C19 on C10 equatorial; C16 on C15 equatorial; C8 on C10 axial; C11 on C10 equatorial; C14 on C15 equatorial	1.83

**C#Cc1nc2c(n1[C@H](C)[C@@]13CCNC[C@@H]1CCNC3)CCC2**

conformer	shape	ΔE (kcal/mol)
1	C6-N7-C8-C9 -137°; N7-C8-C10-C11 52°; C8 on C10 equatorial; C19 on C10 axial; C16 on C15 equatorial; C8 on C10 axial; C11 on C10 equatorial; C14 on C15 axial	0.00
2	C6-N7-C8-C9 -133°; N7-C8-C10-C11 54°; C8 on C10 equatorial; C19 on C10 axial; C16 on C15 equatorial; C8 on C10 axial; C11 on C10 equatorial; C14 on C15 axial	0.40
3	C6-N7-C8-C9 53°; N7-C8-C10-C11 -62°; C8 on C10 equatorial; C19 on C10 axial; C16 on C15 equatorial; C8 on C10 axial; C11 on C10 equatorial; C14 on C15 axial	2.48
4	C6-N7-C8-C9 -123°; N7-C8-C10-C11 -56°; C8 on C10 equatorial; C19 on C10 axial; C16 on C15 equatorial; C8 on C10 axial; C11 on C10 equatorial; C14 on C15 axial	4.46
5	C6-N7-C8-C9 -128°; N7-C8-C10-C11 -176°; C8 on C10 equatorial; C19 on C10 axial; C16 on C15 equatorial; C8 on C10 axial; C11 on C10 equatorial; C14 on C15 axial	4.67

**C/C(=C/[S@](C)=O)CCl**

conformer	shape	ΔE (kcal/mol)
1	C2-C3-S4-C5 -105°; C1-C2-C7-Cl8 -79°	0.00
2	C2-C3-S4-C5 94°; C1-C2-C7-Cl8 78°	0.41
3	C2-C3-S4-C5 128°; C1-C2-C7-Cl8 -64°	0.79
4	C2-C3-S4-C5 -117°; C1-C2-C7-Cl8 60°	0.99

**CN[C@]1(OC)[C@@H](CC(N)=O)NCNC[C@H]1O**

conformer	shape	ΔE (kcal/mol)
1	C1-N2-C3-O4 48°; N2-C3-O4-C5 69°; C3-C6-C7-C8 -168°; C6-C7-C8-N9 170°; C7-C8-N9-H27 174°; hydrogen bond N11-H···O10 2.25 Å; hydrogen bond O16-H···N11 1.92 Å	0.00
2	C1-N2-C3-O4 54°; N2-C3-O4-C5 65°; C3-C6-C7-C8 -164°; C6-C7-C8-N9 179°; C7-C8-N9-H27 -173°; hydrogen bond O16-H···N13 2.10 Å	0.16
3	C1-N2-C3-O4 60°; N2-C3-O4-C5 52°; C3-C6-C7-C8 -165°; C6-C7-C8-N9 -125°; C7-C8-N9-H27 22°; hydrogen bond N11-H···O16 2.09 Å; hydrogen bond O16-H···O4 2.15 Å	2.07
4	C1-N2-C3-O4 53°; N2-C3-O4-C5 51°; C3-C6-C7-C8 -150°; C6-C7-C8-N9 -61°; C7-C8-N9-H27 17°; hydrogen bond N9-H···N11 2.15 Å	3.32

**CN[C@]1(OC)[C@@H](O)CNCN[C@@H]1CC(N)=O**

conformer	shape	ΔE (kcal/mol)
1	C1-N2-C3-O4 -46°; N2-C3-O4-C5 -55°; C3-C6-O7-H25 -176°; N11-C12-C13-C14 -67°; C12-C13-C14-N15 -102°; hydrogen bond N11-H···O16 2.21 Å; hydrogen bond N15-H···N2 2.27 Å	0.00
2	C1-N2-C3-O4 -60°; N2-C3-O4-C5 -54°; C3-C6-O7-H25 -19°; N11-C12-C13-C14 78°; C12-C13-C14-N15 -55°; hydrogen bond O7-H···N2 2.01 Å; hydrogen bond N15-H···N11 2.12 Å	0.62
3	C1-N2-C3-O4 165°; N2-C3-O4-C5 -65°; C3-C6-O7-H25 88°; N11-C12-C13-C14 68°; C12-C13-C14-N15 103°; hydrogen bond O7-H···N9 2.07 Å; hydrogen bond N11-H···O16 2.19 Å	2.01
4	C1-N2-C3-O4 -58°; N2-C3-O4-C5 -66°; C3-C6-O7-H25 92°; N11-C12-C13-C14 115°; C12-C13-C14-N15 70°; hydrogen bond O7-H···N9 2.06 Å; hydrogen bond N15-H···O4 2.16 Å	2.36
5	C1-N2-C3-O4 97°; N2-C3-O4-C5 -46°; C3-C6-O7-H25 -25°; N11-C12-C13-C14 65°; C12-C13-C14-N15 105°; hydrogen bond N2-H···N11 2.14 Å; hydrogen bond O7-H···O4 1.98 Å; hydrogen bond N11-H···O16 2.10 Å	2.39